Isomers (calculated, gas phase, 298.15 K)

C6H8FNO2 (±0.8 kJ/mol)

isomer,relative enthalpy (kJ/mol)
O=[N+]([O-])[C@@H]1C[C@H]1/C=C/CF,0.0
O=[N+]([O-])[C@@H]1C[C@H]1/C=C\CF,4.1
O=[N+]([O-])[C@@H]1C[C@@H]1/C=C/CF,10.9
O=[N+]([O-])[C@@H]1C[C@@H]1/C=C\CF,11.1

C9H16N2O2 (±1 kJ/mol)

isomer,relative enthalpy (kJ/mol)
C=C[C@@]1(CO)CCC[C@H](C(N)=O)N1,0.0
C=C[C@@]1(CO)CCC[C@@H](C(N)=O)N1,0.3

C13H8F3N5O (±4 kJ/mol)

isomer,relative enthalpy (kJ/mol)
FC(F)(F)Oc1ncc2ncccc2c1/C=C/c1nnc[nH]1,0.0
FC(F)(F)Oc1nccnc1/N=C/c1cncc2c[nH]cc12,0.9
FC(F)(F)O/C(=C\c1cccnc1)c1nncc2nc[nH]c12,54.9

C9H14ClNO (±0.9 kJ/mol)

isomer,relative enthalpy (kJ/mol)
C#C[C@@H]1C[C@@H](N)[C@H](Cl)C[C@H]1OC,0.0
C#C[C@@H]1C[C@@H](N)[C@@H](Cl)C[C@@H]1OC,3.8
C#C[C@@H]1C[C@@H](N)[C@H](Cl)C[C@@H]1OC,5.4
C#C[C@@H]1C[C@@H](N)[C@@H](Cl)C[C@H]1OC,7.3